**MgO2H2 clusters by size (errors not measured), calculated**

units	shape	neighbours per atom	binding energy per unit, from single units (kJ/mol)
2	flat	2.0	150
3	long	2.1	197